Distorted molecules, calculated positions (bohr) and forces (hartree/bohr, ±0.00018). Atoms in the order of the SMILES, hydrogens last

# COC(=O)/C=C\[C@H](O)NC(C)=O

Energy above the relaxed shape: 0.1244 hartree

{"atoms": ["C", "O", "C", "O", "C", "C", "C", "O", "N", "C", "C", "O", "H", "H", "H", "H", "H", "H", "H", "H", "H", "H", "H"],
 "positions": [[0.954, -3.582, 6.81], [1.886, -3.8, 4.279], [0.732, -2.332, 2.466], [-1.226, -1.14, 2.822], [1.631, -3.035, -0.235], [0.532, -2.479, -2.211], [-2.2, -0.834, -2.435], [-2.644, -1.107, -4.94], [-1.504, 1.76, -1.558], [-0.248, 3.371, -3.174], [0.002, 5.991, -2.114], [0.488, 2.859, -5.134], [1.183, -1.272, 7.31], [2.209, -4.473, 8.195], [-0.993, -4.252, 6.951], [3.522, -4.104, -0.224], [1.555, -2.769, -4.141], [-3.207, -1.762, -0.92], [-1.707, -0.041, -5.92], [-2.0, 1.899, 0.353], [-0.809, 7.223, -3.264], [2.115, 6.754, -2.56], [-0.49, 6.402, -0.126]],
 "forces": [[0.0099, 0.0803, 0.0125], [0.0014, 0.0117, -0.0155], [-0.0363, -0.0406, -0.017], [0.0312, -0.0032, 0.0102], [0.1111, -0.0453, 0.1566], [-0.0708, 0.0599, -0.1424], [0.129, -0.009, 0.0133], [-0.0875, -0.0378, 0.0181], [-0.0359, -0.0345, 0.0003], [-0.0536, 0.0439, 0.1598], [0.096, -0.0083, 0.0395], [0.0459, -0.0426, -0.1354], [-0.018, -0.0638, -0.0086], [-0.0014, -0.0062, -0.0156], [0.0044, 0.0057, 0.0005], [-0.0305, 0.0184, 0.0004], [-0.0271, -0.0005, 0.0362], [-0.0284, 0.0024, -0.0162], [0.0366, 0.0394, -0.0222], [0.016, 0.0155, -0.032], [-0.0538, 0.0512, -0.0501], [-0.0409, -0.0268, 0.0201], [0.0027, -0.0096, -0.0125]]}

# C=CC/N=C/C=C/[C@H]1CO1

Energy above the relaxed shape: 0.1588 hartree

{"atoms": ["C", "C", "C", "N", "C", "C", "C", "C", "C", "O", "H", "H", "H", "H", "H", "H", "H", "H", "H", "H", "H"],
 "positions": [[6.635, -3.972, 2.566], [4.52, -4.947, 2.207], [2.875, -4.39, -0.111], [0.427, -3.258, 0.264], [0.045, -1.205, -0.784], [-2.328, 0.204, -0.418], [-2.67, 2.775, -1.223], [-4.973, 4.315, -0.59], [-4.701, 6.704, -0.868], [-5.703, 5.666, -2.699], [7.803, -3.102, 1.102], [7.669, -4.546, 4.028], [3.248, -6.173, 3.511], [2.242, -6.281, -1.436], [3.962, -3.444, -1.652], [1.636, -0.231, -1.955], [-3.376, -0.582, 0.95], [-1.17, 3.614, -2.672], [-6.55, 2.927, 0.017], [-6.059, 7.822, 0.488], [-3.037, 7.94, -1.021]],
 "forces": [[0.0839, 0.0386, -0.0388], [-0.1731, -0.0542, -0.0258], [0.0002, -0.053, -0.0691], [0.0125, -0.0356, 0.0365], [0.0107, 0.069, -0.0415], [0.0486, 0.0961, -0.0567], [0.0358, -0.0697, -0.0085], [0.0135, -0.257, 0.0063], [0.0212, 0.2958, 0.1603], [-0.0738, -0.0483, -0.1612], [-0.0143, 0.0077, 0.0014], [0.0398, -0.0154, 0.0658], [0.0375, 0.0231, -0.0106], [0.0229, 0.0359, 0.0468], [-0.0008, 0.0076, 0.0154], [-0.0262, -0.0136, 0.0143], [-0.0506, -0.0262, 0.0439], [-0.0361, -0.0158, 0.0353], [0.0239, 0.0411, 0.0119], [0.0176, -0.0075, -0.0238], [0.0068, -0.0188, -0.002]]}

# C[C@H](COC(F)(F)F)OC(=O)C[C@H]1CO1

Energy above the relaxed shape: 0.0960 hartree

{"atoms": ["C", "C", "C", "O", "C", "F", "F", "F", "O", "C", "O", "C", "C", "C", "O", "H", "H", "H", "H", "H", "H", "H", "H", "H", "H", "H"],
 "positions": [[-4.621, -0.005, -1.347], [-1.892, 0.842, -1.679], [-1.317, 0.76, -4.349], [1.117, 2.096, -4.837], [2.202, 1.961, -7.222], [0.358, 3.122, -8.938], [4.058, 3.323, -7.214], [2.553, -0.282, -7.66], [0.08, -0.518, -0.302], [0.387, 0.039, 2.17], [-0.88, 1.84, 3.247], [2.229, -1.507, 3.247], [2.663, -0.913, 5.978], [1.22, -2.25, 7.856], [3.82, -2.879, 7.482], [-5.125, 0.122, 0.94], [-6.031, 0.961, -2.213], [-4.752, -1.945, -1.819], [-1.847, 2.954, -1.073], [-2.786, 1.68, -5.622], [-0.986, -1.383, -5.044], [4.013, -1.193, 2.24], [1.751, -3.496, 2.953], [3.211, 1.074, 6.331], [-0.064, -3.664, 7.424], [0.796, -1.396, 9.709]],
 "forces": [[0.0366, -0.0333, 0.1165], [-0.0101, 0.0675, 0.0304], [0.0421, -0.0338, -0.0853], [-0.0182, 0.0066, 0.012], [-0.1606, 0.0584, 0.0608], [0.0366, -0.0324, 0.0155], [0.0875, 0.0501, -0.0131], [0.0261, -0.0935, -0.0572], [-0.027, 0.0027, -0.0048], [-0.1046, 0.114, -0.0074], [0.0543, -0.0775, -0.0396], [0.0582, -0.0361, 0.031], [-0.0022, 0.0077, 0.0024], [0.0106, 0.0225, 0.0416], [0.0011, 0.011, -0.0105], [0.014, -0.0041, -0.0604], [-0.0315, 0.038, -0.0328], [-0.0048, -0.0225, -0.0057], [0.0058, -0.0366, -0.0057], [0.0159, -0.013, 0.0225], [-0.0122, 0.0467, 0.016], [-0.0026, -0.0024, -0.0027], [0.0007, 0.002, 0.0023], [0.0008, -0.0166, 0.0024], [-0.0219, -0.0257, -0.0167], [0.0054, 0.0003, -0.0117]]}